Calculated geometry (gas phase, Å, at the energy minimum):

23
C8H13NO
H 5.317 -2.155 -0.128
H -0.413 -1.381 0.050
H -3.161 2.124 2.209
C -2.261 0.595 0.063
C -3.900 1.896 1.442
H 4.603 -2.636 -1.663
H 1.880 -2.217 -0.203
C -3.229 1.734 0.079
C 3.548 -1.105 -0.641
C -0.946 0.715 -0.171
C -0.014 -0.394 -0.162
H -0.535 1.698 -0.382
H -3.999 1.568 -0.678
H -2.709 2.653 -0.194
C 4.378 -2.363 -0.633
H 3.879 -3.200 -0.149
N 2.211 -1.288 -0.391
H -4.636 2.699 1.425
H 1.746 0.719 -0.613
C 1.296 -0.239 -0.398
H -2.664 -0.391 0.278
H -4.411 0.978 1.733
O 4.020 -0.010 -0.873
SMILES: CC/C=C/C=C/NC(C)=O

23
C8H13NO
H -0.518 -3.766 1.175
H -1.646 2.636 -0.004
C -0.154 -3.073 -0.844
N 0.342 2.152 0.275
H 0.527 -0.522 -0.229
C 2.164 3.651 0.864
C 0.699 3.443 0.580
H -1.652 -4.401 -0.012
H -2.425 0.432 -0.577
C -0.535 -0.621 -0.439
C -0.608 -4.135 0.155
C -1.373 0.559 -0.359
C -0.967 1.799 -0.040
H -2.052 -1.953 -0.977
C -0.992 -1.838 -0.767
H 1.056 1.448 0.282
H 2.260 4.341 1.696
H 2.690 2.726 1.091
H 2.624 4.112 -0.009
H -0.012 -5.042 0.063
O -0.105 4.352 0.599
H -0.214 -3.487 -1.854
H 0.892 -2.815 -0.669
SMILES: CC/C=C/C=C\NC(C)=O

35
C11H19F2NO2
N 2.932 1.351 -0.169
H -0.714 -0.146 -1.548
F -1.665 -2.535 -2.260
C -1.368 -1.654 -0.090
H 2.938 -0.780 0.058
H -1.191 -2.703 2.986
C -0.625 0.830 0.349
H -0.817 1.826 -0.057
H 3.132 -0.163 -1.586
C 1.534 1.569 -0.329
H -3.236 -2.128 -1.112
H -2.119 1.130 1.920
H -2.897 -0.882 1.179
H 1.386 3.514 -2.043
C -1.780 -1.840 2.713
H 1.269 2.436 -3.451
O 0.793 0.611 0.367
H -0.441 1.411 2.420
H 4.467 -0.026 -0.443
H 1.296 2.574 0.051
H -2.291 0.146 -0.825
C -1.971 -1.445 1.271
C -1.271 -0.194 -0.615
C -0.988 -0.701 2.124
C -1.094 0.768 1.829
H 0.023 -1.041 1.927
C -2.211 -2.491 -1.013
C 1.686 2.546 -2.455
H 2.774 2.505 -2.498
F -2.267 -3.774 -0.564
H -0.382 -2.117 -0.033
H 3.195 1.571 0.781
H -2.645 -1.667 3.337
O 1.162 1.485 -1.678
C 3.385 0.014 -0.543
SMILES: CN[C@@H](OC)O[C@@H]1C[C@H]2C[C@@H]2[C@@H](C(F)F)C1

26
C10H13NOS
H -0.883 -1.070 -3.978
O -1.753 0.722 -0.922
C -2.701 -2.634 -1.171
H -3.510 -1.910 -1.234
C 0.356 1.513 0.795
H 2.022 3.756 2.080
C -0.683 0.137 -0.972
H 1.586 2.935 3.573
H 1.298 -1.622 -0.116
H -0.401 2.247 0.553
C 0.364 0.316 0.082
H 0.325 3.548 2.498
C -1.314 -1.113 -2.980
H -1.991 -2.325 -0.407
S -1.883 -2.817 -2.765
C 2.225 0.767 2.094
C 1.303 3.071 2.530
H -3.102 -3.610 -0.910
C 1.288 1.760 1.798
H -2.155 -0.428 -2.918
N -0.352 -0.700 -1.994
H 2.947 -1.204 1.658
C 2.229 -0.438 1.403
C 1.303 -0.666 0.391
H 2.948 0.937 2.881
H 0.533 -1.173 -1.966
SMILES: CSCNC(=O)c1cccc(C)c1

37
C13H23N
H 2.034 -2.567 -0.196
C 1.807 -0.582 -0.977
C -0.006 3.353 -0.207
C 0.801 0.566 -1.033
H 1.528 -1.114 1.641
H -0.632 4.237 -0.085
H -0.718 -4.432 2.863
C -0.318 -3.596 2.346
H -0.700 -0.144 1.999
H -0.020 0.299 -1.704
H 1.433 -3.763 -2.247
H 0.211 3.247 -1.269
C 0.139 -2.644 1.762
C -1.136 2.446 1.795
C -0.721 2.123 0.357
H -2.629 2.742 -0.437
H -1.220 -0.689 0.417
N 0.809 -2.994 -2.457
C 0.180 -2.516 -1.224
H -1.701 3.379 1.819
C 0.679 -1.482 1.054
C -0.353 -0.347 0.987
H -0.310 -3.308 -0.652
H -1.744 1.672 -1.516
H 0.109 -3.359 -3.089
H 2.675 -0.263 -0.393
H -2.551 1.020 -0.085
H 1.290 1.434 -1.474
H 2.158 -0.822 -1.980
C 1.226 -1.843 -0.339
H -1.768 1.669 2.223
C 0.245 0.911 0.350
H 0.935 3.531 0.318
H 1.100 1.207 0.975
C -1.981 1.865 -0.470
H -0.261 2.566 2.436
H -0.592 -1.800 -1.508
SMILES: C#C[C@@H]1C[C@H](C(C)(C)C)CC[C@@H]1CN

37
C13H23N
H 0.539 -4.498 -2.057
H -1.839 0.189 0.779
C 0.316 0.475 0.749
C -3.396 -1.679 -1.732
H -0.788 -1.936 0.081
H 2.474 2.099 1.624
H -0.093 -0.422 -2.448
H 0.855 3.153 -0.001
H -0.680 -3.898 -1.183
H -4.349 -1.879 -2.153
N 0.235 -3.676 -1.555
C 0.113 -1.211 -1.715
H -0.680 0.777 3.256
H 2.238 -0.913 -1.788
C 0.313 1.772 1.597
C 1.655 1.917 2.318
C 0.137 -2.536 -2.471
H -0.740 -2.592 -3.123
C 0.074 3.021 0.747
H 1.888 1.018 2.892
H 2.404 0.575 0.171
H 0.494 -0.345 1.458
H 0.076 3.906 1.385
C -2.316 -1.451 -1.244
H -1.238 0.971 -0.674
C 1.445 -0.916 -1.037
H 1.290 1.226 -1.020
C -1.004 -1.161 -0.662
C -0.779 1.690 2.667
H 1.618 2.758 3.010
H 1.020 -2.546 -3.112
H 1.669 -1.729 -0.342
C 1.432 0.417 -0.296
H -0.888 2.984 0.237
H -0.697 2.539 3.347
C -1.020 0.192 0.061
H -1.779 1.711 2.236
SMILES: C#C[C@@H]1C[C@H](C(C)(C)C)CC[C@H]1CN